Enthalpies of isomers (calculated, gas phase, 298.15 K)

**C9H16O2 (±0.009 eV)**

{"isomer": "OCC[C@H]1CCC=C[C@H]1CO", "relative_enthalpy_ev": 0.045}
{"isomer": "OCC[C@H]1CCC=C[C@@H]1CO", "relative_enthalpy_ev": 0.000}

**C18H17N3O (±0.04 eV)**

{"isomer": "Cc1cccc([C@H](/C=N/O)Cc2cncc3cnccc23)c1", "relative_enthalpy_ev": 1.246}
{"isomer": "c1ccc2cc(CNc3cncc4c3CCOC4)ncc2c1", "relative_enthalpy_ev": 0.095}
{"isomer": "C=Cc1[nH]nc2c(C)c(C)c(NC(=O)c3ccccc3)cc12", "relative_enthalpy_ev": 0.000}

**C10H17F2NO3S (±0.012 eV)**

{"isomer": "NS(=O)(=O)[C@H]1CC[C@H]2CC[C@@H](C(F)F)C[C@H]2O1", "relative_enthalpy_ev": 0.262}
{"isomer": "NS(=O)(=O)[C@H]1CC[C@@H]2CC[C@H](C(F)F)C[C@H]2O1", "relative_enthalpy_ev": 0.048}
{"isomer": "NS(=O)(=O)[C@H]1CC[C@H]2CC[C@@H](C(F)F)C[C@@H]2O1", "relative_enthalpy_ev": 0.024}
{"isomer": "NS(=O)(=O)[C@H]1CC[C@H]2CC[C@H](C(F)F)C[C@H]2O1", "relative_enthalpy_ev": 0.000}

**C7H7NO2 (±0.009 eV)**

{"isomer": "C=C(/C=C/C#N)OC(C)=O", "relative_enthalpy_ev": 0.029}
{"isomer": "C=C(/C=C\\C#N)OC(C)=O", "relative_enthalpy_ev": 0.000}

**C16H16O (±0.012 eV)**

{"isomer": "Cc1ccc(C/C=C/Oc2ccccc2)cc1", "relative_enthalpy_ev": 0.017}
{"isomer": "Cc1ccc(C/C=C\\Oc2ccccc2)cc1", "relative_enthalpy_ev": 0.000}

**C12H16 (±0.01 eV)**

{"isomer": "CC#C/C=C/C=C\\C=C/C(C)C", "relative_enthalpy_ev": 0.122}
{"isomer": "CC#C/C=C/C=C\\C=C\\C(C)C", "relative_enthalpy_ev": 0.060}
{"isomer": "CC#C/C=C/C=C/C=C\\C(C)C", "relative_enthalpy_ev": 0.053}
{"isomer": "CC#C/C=C/C=C/C=C/C(C)C", "relative_enthalpy_ev": 0.000}

**C10H19N (±0.02 eV)**

{"isomer": "CN(C)[C@H]1CC[C@@H]1C1CCC1", "relative_enthalpy_ev": 1.651}
{"isomer": "CC(C)(C)/C(=C/CN)C1CC1", "relative_enthalpy_ev": 1.230}
{"isomer": "CC(C)(C)/C=C(\\CN)C1CC1", "relative_enthalpy_ev": 1.180}
{"isomer": "C=C(C)[C@H]1CC[C@@H](N(C)C)C1", "relative_enthalpy_ev": 0.638}
{"isomer": "C=C[C@@H]1CC[C@@H](N(C)C)CC1", "relative_enthalpy_ev": 0.595}
{"isomer": "NC[C@H]1CC[C@@H](C2CCC2)C1", "relative_enthalpy_ev": 0.508}
{"isomer": "NC[C@@H]1CC[C@@H](C2CC2)CC1", "relative_enthalpy_ev": 0.334}
{"isomer": "CN(C)[C@H]1C[C@H]2CCC[C@@H]1C2", "relative_enthalpy_ev": 0.000}

**C10H21NO2 (±0.01 eV)**

{"isomer": "CCO[C@H]1CCCC[C@@]1(N)OCC", "relative_enthalpy_ev": 0.029}
{"isomer": "CCO[C@H]1CCCC[C@]1(N)OCC", "relative_enthalpy_ev": 0.000}